## Proton affinities, calculated (isolated molecules, 298.15 K, ±0.6 kcal/mol)

### O=C1C=CC=CC1c1ccccc1

| ion formed | atom | proton affinity (kcal/mol) |
| --- | --- | --- |
| [OH+]=C1C=CC=CC1c1ccccc1 | O | 214.6 |

### CN(C)CC(N)CN

| ion formed | atom | proton affinity (kcal/mol) |
| --- | --- | --- |
| C[NH+](C)CC(N)CN | N | 242.9 |
| CN(C)CC(N)C[NH3+] | N | 237.8 |
| CN(C)CC([NH3+])CN | N | 237.0 |

### CC(C)(C)c1ccc(NS(=O)(=O)c2cc(O)ncn2)c(S)c1

| ion formed | atom | proton affinity (kcal/mol) |
| --- | --- | --- |
| CC(C)(C)c1ccc(NS(=O)(=O)c2cc(O)nc[nH+]2)c(S)c1 | N | 217.0 |
| CC(C)(C)c1ccc(NS(=O)(=O)c2cc(O)[nH+]cn2)c(S)c1 | N | 206.1 |
| CC(C)(C)c1ccc(NS(=O)(=O)c2cc(O)ncn2)c([SH2+])c1 | S | 199.3 |
| CC(C)(C)c1ccc(NS(=O)(=[OH+])c2cc(O)ncn2)c(S)c1 | O | 198.5 |
| CC(C)(C)c1ccc(NS(=O)(=O)c2cc([OH2+])ncn2)c(S)c1 | O | 162.7 |

### C#CCC(O)Cc1ccc([N+](=O)[O-])cc1

| ion formed | atom | proton affinity (kcal/mol) |
| --- | --- | --- |
| C#CCC([OH2+])Cc1ccc([N+](=O)[O-])cc1 | O | 191.1 |

### CC(C)c1c(CN)cccc1[N+](=O)[O-]

| ion formed | atom | proton affinity (kcal/mol) |
| --- | --- | --- |
| CC(C)c1c(C[NH3+])cccc1[N+](=O)[O-] | N | 215.8 |